**Calculated electron affinities of radicals (gas phase, 298.15 K, from a machine-learned potential, ±1.9 kJ/mol)**

radical: anion | electron affinity (kJ/mol)
CO[CH]C(N)=O: CO[CH-]C(N)=O | 109
COCC([NH])=O: COCC([NH-])=O | 288
CC1C[N]CN1P(C)C: CC1C[N-]CN1P(C)C | 103
COP([O])(=O)OCC#N: COP(=O)([O-])OCC#N | 465
COP(=O)(O)O[CH]C#N: COP(=O)(O)O[CH-]C#N | 205
CCC=CC(=O)[CH]N: CCC=CC(=O)[CH-]N | 120
CCC=CC(=O)C[NH]: CCC=CC(=O)C[NH-] | 135
COC(=O)[CH]CF: COC(=O)[CH-]CF | 207
C=CC(=O)[CH]CCO: C=CC(=O)[CH-]CCO | 234
[C]#Cn1ccc(OC)n1: [C-]#Cn1ccc(OC)n1 | 288
[C]#Cc1nc(N)c[nH]1: [C-]#Cc1nc(N)c[nH]1 | 286
C#Cc1nc([NH])c[nH]1: C#Cc1nc([NH-])c[nH]1 | 123
C#CC1=NC(N)=C[N]1: C#Cc1nc(N)c[n-]1 | 215
[CH2]C(=O)C=CCC#N: [CH2-]C(=O)C=CCC#N | 234
CC(=O)C=C[CH]C#N: CC(=O)C=C[CH-]C#N | 252